Vibrations (computed, gas phase, harmonic)

**C=CCC(=O)O[C@@H](C#N)C=C, C8H9NO2**

Vibrational wavenumbers, cm⁻¹: 27, 50, 63, 80, 97, 151, 161, 246, 265, 315, 361, 405, 438, 549, 561, 607, 635, 685, 744, 891, 928, 944, 955, 971, 973, 1002, 1012, 1019, 1055, 1132, 1147, 1181, 1250, 1322, 1323, 1327, 1369, 1390, 1452, 1459, 1472, 1699, 1702, 1814, 2300, 3040, 3077, 3105, 3147, 3157, 3183, 3186, 3242, 3253
Zero-point energy: 4.210 eV
Entropy at 298.15 K (vibrations below 60 cm^-1 counted as 60): 455.9 J/(mol K)
Rotational constants (GHz): 2.647, 0.524, 0.469

**C=CCC(=O)O[C@@H](C=C)Cc1ccccc1, C14H16O2**

Vibrational wavenumbers, cm⁻¹: 22, 27, 40, 44, 74, 81, 106, 117, 146, 206, 235, 256, 336, 357, 389, 393, 412, 439, 502, 556, 570, 615, 628, 632, 672, 714, 750, 763, 839, 849, 864, 922, 934, 939, 947, 953, 962, 991, 1000, 1007, 1018, 1019, 1025, 1033, 1050, 1090, 1108, 1136, 1150, 1172, 1191, 1200, 1208, 1236, 1250, 1320, 1322, 1324, 1334, 1356, 1365, 1374, 1404, 1453, 1457, 1472, 1488, 1493, 1534, 1633, 1655, 1697, 1700, 1790, 3036, 3052, 3067, 3105, 3110, 3146, 3159, 3168, 3171, 3173, 3183, 3186, 3196, 3207, 3241, 3255
Zero-point energy: 7.240 eV
Entropy at 298.15 K (vibrations below 60 cm^-1 counted as 60): 537.7 J/(mol K)
Rotational constants (GHz): 1.028, 0.244, 0.212